Calculated geometry and vibrations (isolated molecules, Å, at the energy minimum):

**CC(=O)CNS(=O)(=O)CF, C4H8FNO3S**

Vibrational wavenumbers, cm⁻¹: 58, 73, 77, 118, 126, 188, 239, 252, 300, 364, 386, 460, 477, 493, 574, 607, 636, 778, 824, 838, 909, 969, 999, 1084, 1101, 1146, 1200, 1216, 1249, 1261, 1363, 1367, 1402, 1416, 1467, 1470, 1472, 1486, 1491, 1782, 3044, 3048, 3082, 3117, 3121, 3162, 3169, 3541
Zero-point energy: 353 kJ/mol
Entropy at 298.15 K (vibrations below 60 cm^-1 counted as 60): 435.3 J/(mol K)
Rotational constants (GHz): 2.061, 0.826, 0.769

18
CC(=O)CNS(=O)(=O)CF
H -1.923 -1.078 2.341
O -0.774 -3.132 0.852
H -0.688 0.234 -1.371
C 1.078 0.892 -0.316
C 0.985 2.327 -0.738
F -1.319 0.542 1.295
N 0.276 -1.427 -0.564
H 1.126 -1.672 -0.069
O 1.712 0.521 0.646
H 1.731 2.920 -0.219
S -1.037 -1.845 0.302
H 0.833 -0.177 -2.141
C 0.326 -0.112 -1.175
C -1.096 -0.747 1.717
O -2.181 -1.561 -0.496
H 1.104 2.423 -1.817
H -0.011 2.692 -0.484
H -0.143 -0.800 2.238

**CC(=O)CNS(C)(=O)=O, C4H9NO3S**

Vibrational wavenumbers, cm⁻¹: 27, 41, 61, 108, 187, 225, 245, 307, 338, 357, 444, 479, 498, 533, 600, 625, 769, 837, 873, 936, 985, 988, 1006, 1096, 1162, 1186, 1222, 1266, 1327, 1364, 1388, 1403, 1444, 1464, 1469, 1474, 1486, 1500, 1784, 3031, 3049, 3067, 3073, 3120, 3170, 3170, 3183, 3504
Zero-point energy: 370 kJ/mol
Entropy at 298.15 K (vibrations below 60 cm^-1 counted as 60): 426.6 J/(mol K)
Rotational constants (GHz): 3.202, 0.731, 0.688

18
CC(=O)CNS(C)(=O)=O
O -2.352 -0.467 -0.888
H 0.252 1.205 -0.813
S 0.808 -0.833 1.671
H -1.248 -0.463 0.927
O 0.102 -1.632 2.618
N -0.324 -0.075 0.763
C -0.078 0.177 -0.641
H 0.829 0.986 3.150
C 1.577 0.491 2.541
C -1.352 -0.053 -1.430
O 1.800 -1.402 0.811
H -0.437 -0.236 -3.355
C -1.288 0.266 -2.896
H -1.144 1.338 -3.028
H 2.352 0.049 3.161
H 0.696 -0.486 -1.034
H 2.016 1.176 1.822
H -2.210 -0.039 -3.380

**CC(=O)CS(=O)(=O)NCC(F)(F)F, C5H8F3NO3S**

Vibrational wavenumbers, cm⁻¹: 18, 24, 49, 80, 118, 140, 173, 189, 224, 273, 297, 338, 371, 381, 442, 485, 498, 525, 535, 546, 582, 640, 663, 771, 819, 842, 847, 902, 984, 1006, 1037, 1142, 1160, 1184, 1194, 1209, 1226, 1296, 1310, 1322, 1398, 1406, 1421, 1452, 1473, 1482, 1484, 1501, 1771, 3042, 3088, 3091, 3113, 3158, 3167, 3171, 3566
Zero-point energy: 387 kJ/mol
Entropy at 298.15 K (vibrations below 60 cm^-1 counted as 60): 487.6 J/(mol K)
Rotational constants (GHz): 1.109, 0.509, 0.414

21
CC(=O)CS(=O)(=O)NCC(F)(F)F
H -0.220 -2.854 -0.467
H 0.539 3.786 1.061
O 1.817 -1.693 -0.445
H 0.266 0.469 -1.436
F -1.471 -0.992 -1.794
F -2.860 -0.954 -0.150
O 1.888 -0.197 1.548
C 0.293 1.834 0.244
H 1.371 3.518 -0.497
H -0.761 -0.594 1.384
O -0.799 1.654 0.737
H -1.430 -2.947 0.819
C -0.930 -2.279 0.121
H 1.902 1.038 -1.005
N -0.216 -1.263 0.856
C 1.099 3.076 0.461
C 0.926 0.749 -0.619
H 2.024 2.799 0.969
F -2.676 -2.728 -1.365
S 1.231 -0.692 0.383
C -1.992 -1.729 -0.804

**CC(=O)CS(=O)(=O)NCC(N)=O, C5H10N2O4S**

Vibrational wavenumbers, cm⁻¹: 38, 51, 72, 112, 118, 140, 163, 194, 252, 258, 298, 326, 367, 398, 472, 480, 517, 524, 545, 559, 600, 627, 743, 763, 829, 864, 872, 906, 1010, 1023, 1046, 1094, 1134, 1141, 1190, 1236, 1269, 1289, 1362, 1396, 1401, 1406, 1453, 1459, 1473, 1476, 1485, 1639, 1762, 1770, 3044, 3080, 3087, 3118, 3140, 3152, 3172, 3525, 3629, 3694
Zero-point energy: 444 kJ/mol
Entropy at 298.15 K (vibrations below 60 cm^-1 counted as 60): 478.7 J/(mol K)
Rotational constants (GHz): 1.237, 0.617, 0.461

22
CC(=O)CS(=O)(=O)NCC(N)=O
H 1.398 -0.608 -0.968
N -0.980 -0.859 -0.624
H 0.532 3.804 -0.485
H -1.252 -0.457 -1.506
H -0.901 3.290 0.455
H 2.639 -1.803 -1.184
C -0.629 -2.266 -0.552
C 0.561 1.784 0.188
O 1.219 1.380 -0.748
O 1.149 -3.779 -0.919
H 0.619 3.603 1.284
H 0.786 0.021 1.417
H -0.224 1.295 2.164
O -2.275 1.063 0.151
S -1.439 0.018 0.653
O -1.854 -0.857 1.696
H -0.859 -2.630 0.448
C 0.055 0.806 1.232
C 0.183 3.221 0.361
H -1.239 -2.840 -1.246
N 1.684 -1.576 -0.975
C 0.826 -2.609 -0.843